Conformers, computed (gas phase, atoms numbered as in the SMILES, hydrogens last, from a machine-learned potential, ±0.1 kcal/mol)

C=CCS[C@](Br)(CC(=O)c1cncnc1)c1nc(F)ncc1N:

conformer: shape, energy above the lowest (kcal/mol)
- 1: C1-C2-C3-S4 -98°; C2-C3-S4-C5 -63°; C3-S4-C5-Br6 -162°; S4-C5-C7-C8 177°; C5-C7-C8-O9 -7°, 0.00
- 2: C1-C2-C3-S4 -109°; C2-C3-S4-C5 -171°; C3-S4-C5-Br6 -175°; S4-C5-C7-C8 40°; C5-C7-C8-O9 -92°, 0.52
- 3: C1-C2-C3-S4 -111°; C2-C3-S4-C5 -93°; C3-S4-C5-Br6 -66°; S4-C5-C7-C8 177°; C5-C7-C8-O9 63°, 0.65
- 4: C1-C2-C3-S4 -112°; C2-C3-S4-C5 -101°; C3-S4-C5-Br6 -67°; S4-C5-C7-C8 165°; C5-C7-C8-O9 -114°, 0.77
- 5: C1-C2-C3-S4 -108°; C2-C3-S4-C5 -164°; C3-S4-C5-Br6 -64°; S4-C5-C7-C8 166°; C5-C7-C8-O9 -112°, 0.81

CS(=O)(=O)c1cncc(C(=O)O)c1:

- 1: C1-S2-C5-C6 90°; C8-C9-C10-O11 2°; C9-C10-O12-H19 -179°, 0.00
- 2: C1-S2-C5-C6 -96°; C8-C9-C10-O11 177°; C9-C10-O12-H19 180°, 0.02
- 3: C1-S2-C5-C6 -86°; C8-C9-C10-O11 22°; C9-C10-O12-H19 8°, 6.51
- 4: C1-S2-C5-C6 -96°; C8-C9-C10-O11 157°; C9-C10-O12-H19 -8°, 6.69

C1NC[C@H]2CC[C@@H]2CO1:

- 1: differs in other angles, 0.00
- 2: differs in other angles, 2.54
- 3: differs in other angles, 6.63